**Electron affinities of radicals (computed, isolated molecules, 298.15 K, from a machine-learned potential, ±0.6 kcal/mol)**

radical: anion; electron affinity (kcal/mol)
- [CH2]C(=O)Nc1cccc(C=CCCN)c1: [CH2-]C(=O)Nc1cccc(C=CCCN)c1; 50.5
- CC(=O)[N]c1cccc(C=CCCN)c1: CC(=O)[N-]c1cccc(C=CCCN)c1; 66.6